Bond strengths (computed, isolated molecules, 298.15 K, some bonds left out, machine-learned potential, ±0.02 eV)

O=C=CCc1ccco1:

{"bond": "C-C", "radicals_formed": "[CH]=C=O + [CH2]c1ccco1", "bond_dissociation_enthalpy_ev": 3.293}
{"bond": "C-C", "radicals_formed": "[CH2]C=C=O + [c]1ccco1", "bond_dissociation_enthalpy_ev": 4.326}
{"bond": "C-H", "radicals_formed": "O=C=[C]Cc1ccco1 + [H]", "bond_dissociation_enthalpy_ev": 4.438}
{"bond": "C-H", "radicals_formed": "O=C=C[CH]c1ccco1 + [H]", "bond_dissociation_enthalpy_ev": 3.333}
{"bond": "C-H", "radicals_formed": "O=C=CCc1[c]cco1 + [H]", "bond_dissociation_enthalpy_ev": 5.200}
{"bond": "C-H", "radicals_formed": "O=C=CCc1c[c]co1 + [H]", "bond_dissociation_enthalpy_ev": 5.196}
{"bond": "C-H", "radicals_formed": "O=C=CCc1cc[c]o1 + [H]", "bond_dissociation_enthalpy_ev": 5.180}

C[N+]([O-])=COc1ccccc1:

{"bond": "C-O", "radicals_formed": "[CH]=[N+](C)[O-] + [O]c1ccccc1", "bond_dissociation_enthalpy_ev": 3.502}
{"bond": "C-H", "radicals_formed": "[CH2][N+]([O-])=COc1ccccc1 + [H]", "bond_dissociation_enthalpy_ev": 4.067}
{"bond": "C-H", "radicals_formed": "C[N+]([O-])=[C]Oc1ccccc1 + [H]", "bond_dissociation_enthalpy_ev": 4.409}
{"bond": "C-H", "radicals_formed": "C[N+]([O-])=COc1[c]cccc1 + [H]", "bond_dissociation_enthalpy_ev": 4.970}
{"bond": "C-H", "radicals_formed": "C[N+]([O-])=COc1c[c]ccc1 + [H]", "bond_dissociation_enthalpy_ev": 4.930}
{"bond": "C-H", "radicals_formed": "C[N+]([O-])=COc1cc[c]cc1 + [H]", "bond_dissociation_enthalpy_ev": 4.968}